## Conformers of COCC(=O)/C=C/COC(C)=O (computed, isolated molecules, atoms numbered as in the SMILES, hydrogens last, ±0.004 eV)

conformer: shape, relative energy (eV)
- 1: C1-O2-C3-C4 180°; O2-C3-C4-O5 -177°; C3-C4-C6-C7 -180°; C6-C7-C8-O9 0°; C7-C8-O9-C10 179°, 0.000
- 2: C1-O2-C3-C4 -73°; O2-C3-C4-O5 160°; C3-C4-C6-C7 170°; C6-C7-C8-O9 122°; C7-C8-O9-C10 -79°, 0.011
- 3: C1-O2-C3-C4 74°; O2-C3-C4-O5 -2°; C3-C4-C6-C7 -179°; C6-C7-C8-O9 0°; C7-C8-O9-C10 178°, 0.026
- 4: C1-O2-C3-C4 74°; O2-C3-C4-O5 -2°; C3-C4-C6-C7 178°; C6-C7-C8-O9 -1°; C7-C8-O9-C10 87°, 0.035
- 5: C1-O2-C3-C4 72°; O2-C3-C4-O5 -151°; C3-C4-C6-C7 179°; C6-C7-C8-O9 131°; C7-C8-O9-C10 175°, 0.036